## Conformers of O=C(O)C[C@H](F)CCCl, calculated (gas phase, atoms numbered as in the SMILES, hydrogens last, machine-learned potential, ±0.1 kcal/mol)

conformer,shape,energy above the lowest (kcal/mol)
1,O1-C2-O3-H10 1°; O1-C2-C4-C5 5°; C2-C4-C5-F6 -170°; C4-C5-C7-C8 176°; C5-C7-C8-Cl9 65°,0.00
2,O1-C2-O3-H10 0°; O1-C2-C4-C5 -114°; C2-C4-C5-F6 -176°; C4-C5-C7-C8 179°; C5-C7-C8-Cl9 66°,0.49
3,O1-C2-O3-H10 -1°; O1-C2-C4-C5 63°; C2-C4-C5-F6 58°; C4-C5-C7-C8 -179°; C5-C7-C8-Cl9 66°,0.64
4,O1-C2-O3-H10 0°; O1-C2-C4-C5 -134°; C2-C4-C5-F6 -176°; C4-C5-C7-C8 179°; C5-C7-C8-Cl9 179°,1.36
5,O1-C2-O3-H10 1°; O1-C2-C4-C5 14°; C2-C4-C5-F6 -157°; C4-C5-C7-C8 -64°; C5-C7-C8-Cl9 -175°,1.83